Heats of reaction (calculated, isolated molecules, 298.15 K, ±0.03 eV):

reaction: type; reaction enthalpy (eV)
COC=CC=CC(F)F + C=CC=C (1,3-butadiene) = COC=CC1CC=CCC1C(F)F: Diels-Alder reaction with 1,3-butadiene; -1.572
COC=CC=CC(F)F + O (water) = COC=CCC(O)C(F)F: addition of water to the C=C bond; -0.262
CSC1CCCCOC1 + ClCl (chlorine) = CSC1CCCC(Cl)OC1 + Cl (hydrogen chloride): chlorination of a saturated carbon; -1.397
CSC1CCCCOC1 + ClCl (chlorine) = CSC1(Cl)CCCCOC1 + Cl (hydrogen chloride): chlorination of a saturated carbon; -1.337
CCC1=CC(C(F)F)C1 + ClCl (chlorine) = FC(F)C1C=C(CCCl)C1 + Cl (hydrogen chloride): chlorination of a saturated carbon; -1.238
CCC1=CC(C(F)F)C1 + O (water) = CCC1CC(C(F)F)C1O: addition of water to the C=C bond; -0.587